Enthalpies of isomers, computed (gas phase, 298.15 K)

C7H11F2N3 (±0.5 kcal/mol):

isomer: enthalpy above the lowest of these (kcal/mol)
- CC(C)(C)c1nnc(C(F)F)[nH]1: 0.0
- CC(C)(N)c1cnn(C(F)F)c1: 6.2
- CNCNc1c[nH]c(C(F)F)c1: 14.7

C8H12N2O (±0.5 kcal/mol):

- N#C[C@H]1CCC[C@H](C(N)=O)C1: 0.0
- CC(=O)c1cc(CN)[nH]c1C: 14.0
- N#C[C@H]1CCC(=O)[C@H](CN)C1: 18.6
- CN(C)c1cc(N)cc(O)c1: 23.7
- N[C@H](CCO)c1ccncc1: 23.9
- CC(=O)[C@H]1CCC[C@H](C#N)N1: 24.6
- CC(C)(C)c1cc(C=O)[nH]n1: 26.2
- CN(C)c1ccnc(CO)c1: 28.5
- N#CCCC(=N)OCC1CC1: 48.9
- C=C[C@H](CC#N)N/C=C/CO: 57.9
- CC#CNC(=O)NC1CCC1: 59.8
- CN(C)c1ccc([C@H]2CO2)[nH]1: 61.2

C6H9NO3 (±0.2 kcal/mol):

- CC(=O)/C=C(/O)NC(C)=O: 0.0
- CC(=O)/C=C(\O)NC(C)=O: 1.2

C13H24N2O (±0.3 kcal/mol):

- CO[C@H]1C[C@H]2CCC[C@@]2(N[C@H]2CCNC2)C1: 0.0
- CO[C@H]1C[C@H]2CCC[C@@]2(N[C@@H]2CCNC2)C1: 0.0
- CO[C@H]1C[C@H]2CCC[C@]2(N[C@H]2CCNC2)C1: 7.5
- CO[C@H]1C[C@H]2CCC[C@]2(N[C@@H]2CCNC2)C1: 8.4

C7H8F3NO2 (±0.2 kcal/mol):

- C=C(C)[C@H]1C(=O)N[C@@H]1OC(F)(F)F: 0.0
- C=C(C)[C@H]1C(=O)N[C@H]1OC(F)(F)F: 0.9

C8H11NO2 (±0.2 kcal/mol):

- O=C(O)/N=C/C=C/C1CCC1: 0.0
- O=C(O)/N=C\C=C\C1CCC1: 1.7
- O=C(O)/N=C/C=C\C1CCC1: 1.8
- O=C(O)/N=C\C=C/C1CCC1: 3.8

C8H15N (±0.19 kcal/mol):

- C/N=C/C=C/C(C)(C)C: 0.0
- C/N=C\C=C\C(C)(C)C: 3.6
- C/N=C/C=C\C(C)(C)C: 5.0
- C/N=C\C=C/C(C)(C)C: 8.9

C10H17NO (±0.5 kcal/mol):

- NC(=O)[C@H]1CCC[C@H]2CCC[C@@H]21: 0.0
- CC(=O)[C@H]1C[C@@H]2CCCN[C@@H]2C1: 20.9
- CC(=O)N/C=C/C=C/C(C)(C)C: 26.4
- C=C[C@H](CC)C[C@@H](C=C)C(N)=O: 34.0
- C=C[C@H]1C[C@H](N)[C@]2(C)OCC[C@H]12: 37.8
- C#CCN(C)C(=O)CC(C)(C)C: 57.5